Electron affinities of radicals, calculated (isolated molecules, 298.15 K, machine-learned potential, ±0.5 kcal/mol):

radical: anion; electron affinity (kcal/mol)
CC[C](O)C(=O)OCO: CC[C-](O)C(=O)OCO; 33.0
N[C](F)C(=O)OCCl: N[C-](F)C(=O)OCCl; 37.4
NS(=O)(=O)[C]1CNOC1: NS(=O)(=O)[C-]1CNOC1; 51.8
C#CC1CCC=CC1[S]: C#CC1CCC=CC1[S-]; 53.8
CCC([O])C(=O)OCO: CCC([O-])C(=O)OCO; 57.7
CSc1cccc([O])n1: CSc1cccc([O-])n1; 63.3
[C]#CC1CCC=CC1S: [C-]#CC1CCC=CC1S; 75.4
[NH]S(=O)(=O)C1CNOC1: [NH-]S(=O)(=O)C1CNOC1; 81.9